**Conformers, calculated (isolated molecules, atoms numbered as in the SMILES, hydrogens last, ±0.4 kJ/mol)**

**O=C(CO)/N=C\[C@@H]1CO1**

| conformer | shape | relative energy (kJ/mol) |
| --- | --- | --- |
| 1 | O1-C2-C3-O4 3°; C2-C3-O4-H12 -1°; O1-C2-N5-C6 -87°; N5-C6-C7-C8 53°; hydrogen bond O4-H···O1 2.04 Å | 0.0 |
| 2 | O1-C2-C3-O4 4°; C2-C3-O4-H12 -5°; O1-C2-N5-C6 -76°; N5-C6-C7-C8 -140°; hydrogen bond O4-H···O1 2.05 Å | 5.8 |

**FC(F)(F)C/C=C\c1ccccc1**

| conformer | shape | relative energy (kJ/mol) |
| --- | --- | --- |
| 1 | F1-C2-C5-C6 58°; C2-C5-C6-C7 117°; C6-C7-C8-C9 -47° | 0.0 |
| 2 | F1-C2-C5-C6 -179°; C2-C5-C6-C7 -137°; C6-C7-C8-C9 139° | 1.5 |
| 3 | F1-C2-C5-C6 62°; C2-C5-C6-C7 -133°; C6-C7-C8-C9 137° | 1.6 |
| 4 | F1-C2-C5-C6 178°; C2-C5-C6-C7 116°; C6-C7-C8-C9 -98° | 5.9 |
| 5 | F1-C2-C5-C6 61°; C2-C5-C6-C7 1°; C6-C7-C8-C9 92° | 31.2 |